# Conformers (calculated, isolated molecules, atoms numbered as in the SMILES, hydrogens last, machine-learned potential, ±0.1 kcal/mol)

## COC(=O)[C@@H](O)C(=O)CCN

conformer	shape	ΔE (kcal/mol)
1	C1-O2-C3-O4 -2°; O2-C3-C5-O6 178°; C3-C5-O6-H16 2°; C3-C5-C7-O8 99°; C5-C7-C9-C10 163°; hydrogen bond O6-H···O4 2.03 Å	0.00
2	C1-O2-C3-O4 -7°; O2-C3-C5-O6 173°; C3-C5-O6-H16 -1°; C3-C5-C7-O8 91°; C5-C7-C9-C10 58°; hydrogen bond O6-H···O4 2.02 Å	0.02
3	C1-O2-C3-O4 0°; O2-C3-C5-O6 175°; C3-C5-O6-H16 2°; C3-C5-C7-O8 93°; C5-C7-C9-C10 175°; hydrogen bond O6-H···O4 2.02 Å	1.33
4	C1-O2-C3-O4 1°; O2-C3-C5-O6 -50°; C3-C5-O6-H16 83°; C3-C5-C7-O8 22°; C5-C7-C9-C10 101°; hydrogen bond O6-H···N11 1.91 Å	1.58

## COC(=O)[C@@H](O)C(=O)CN

conformer	shape	ΔE (kcal/mol)
1	C1-O2-C3-O4 -1°; O2-C3-C5-O6 -21°; C3-C5-O6-H15 104°; C3-C5-C7-O8 -111°; C5-C7-C9-N10 -173°; hydrogen bond O6-H···O8 2.03 Å	0.00
2	C1-O2-C3-O4 0°; O2-C3-C5-O6 177°; C3-C5-O6-H15 1°; C3-C5-C7-O8 90°; C5-C7-C9-N10 177°; hydrogen bond O6-H···O4 2.02 Å	0.14
3	C1-O2-C3-O4 -1°; O2-C3-C5-O6 -28°; C3-C5-O6-H15 103°; C3-C5-C7-O8 -112°; C5-C7-C9-N10 -162°; hydrogen bond O6-H···O8 2.03 Å	0.69
4	C1-O2-C3-O4 -5°; O2-C3-C5-O6 159°; C3-C5-O6-H15 19°; C3-C5-C7-O8 16°; C5-C7-C9-N10 -176°; hydrogen bond O6-H···O4 2.09 Å	0.77
5	C1-O2-C3-O4 4°; O2-C3-C5-O6 72°; C3-C5-O6-H15 112°; C3-C5-C7-O8 -114°; C5-C7-C9-N10 -176°; hydrogen bond O6-H···O8 1.98 Å	1.21

## COC(=O)[C@@H](O)C(=O)COc1ccccc1

conformer	shape	ΔE (kcal/mol)
1	C1-O2-C3-O4 0°; O2-C3-C5-O6 93°; C3-C5-O6-H21 115°; C3-C5-C7-O8 -123°; C5-C7-C9-O10 15°; hydrogen bond O6-H···O8 2.02 Å	0.00
2	C1-O2-C3-O4 0°; O2-C3-C5-O6 92°; C3-C5-O6-H21 114°; C3-C5-C7-O8 -123°; C5-C7-C9-O10 14°; hydrogen bond O6-H···O8 2.02 Å	0.01
3	C1-O2-C3-O4 -2°; O2-C3-C5-O6 -171°; C3-C5-O6-H21 -3°; C3-C5-C7-O8 112°; C5-C7-C9-O10 41°; hydrogen bond O6-H···O4 2.05 Å	1.01
4	C1-O2-C3-O4 -1°; O2-C3-C5-O6 176°; C3-C5-O6-H21 -1°; C3-C5-C7-O8 88°; C5-C7-C9-O10 171°; hydrogen bond O6-H···O4 2.02 Å	2.28